Reaction thermochemistry, calculated (isolated molecules, 298.15 K, ±0.5 to 1.2 kcal/mol)

reaction                                                                                                                           type                                                   reaction enthalpy (kcal/mol)  ΔG (kcal/mol)
C#CCCC(O)(NC(C)=O)OC + hydrogen, [H][H] → C=CCCC(O)(NC(C)=O)OC                                                                     hydrogenation of the C#C bond to C=C                   -39.6                         -30.8
C#CCCC(O)(NC(C)=O)OC + water, O → C#CCCC(N)(O)OC + acetic acid, CC(=O)O                                                            hydrolysis of the C(=O)-N bond                         4.1                           2.5
C#CCCC(O)(NC(C)=O)OC + chlorine, ClCl → C#CC(Cl)CC(O)(NC(C)=O)OC + hydrogen chloride, Cl                                           chlorination of a saturated carbon                     -26.3                         -25.1
C#CCCC(O)(NC(C)=O)OC → C#CCC=C(NC(C)=O)OC + water, O                                                                               loss of water                                          23.1                          10.8
C#CCCC(O)(NC(C)=O)OC + methane, C → C#CCCC + COC(O)NC(C)=O                                                                         exchange of groups with methane                        8.1                           5.2
C#CCCC(O)(NC(C)=O)OC + chlorine, ClCl → C#CCCC(O)(NC(=O)CCl)OC + hydrogen chloride, Cl                                             chlorination of a saturated carbon                     -26.4                         -24.4
C#CCCC(O)(NC(C)=O)OC + methane, C → acetylene, C#C + CCCC(O)(NC(C)=O)OC                                                            exchange of groups with methane                        7.5                           7.6
COC(=O)CSCCCO + chlorine, ClCl → COC(=O)CSCCC(O)Cl + hydrogen chloride, Cl                                                         chlorination of a saturated carbon                     -33.4                         -33.5
COC(=O)CSCCCO + chlorine, ClCl → COC(=O)CSC(Cl)CCO + hydrogen chloride, Cl                                                         chlorination of a saturated carbon                     -27.9                         -28.3
COC(=O)CSCCCO + methane, C → 1-propanol, CCCO + COC(=O)CSC                                                                         exchange of groups with methane                        5.3                           1.4
COC(=O)CSCCCO → C=CCSCC(=O)OC + water, O                                                                                           loss of water                                          8.5                           -3.6
COC(=O)CSCCCO → COC(=O)CSCCC=O + hydrogen, [H][H]                                                                                  loss of hydrogen from the alcohol                      18.7                          9.1
COC(=O)CSCCCO + hydrogen peroxide, OO → COC(=O)CS(=O)CCCO + water, O                                                               oxidation of the sulfur atom with hydrogen peroxide    -53.1                         -51.5
COC(=O)CSCCCO + water, O → methanol, CO + O=C(O)CSCCCO                                                                             hydrolysis of the C(=O)-O bond                         6.7                           4.2
COC(=O)CSCCCO + methane, C → methyl acetate, COC(C)=O + CSCCCO                                                                     exchange of groups with methane                        2.3                           -1.5
COCCCCNC(C)=O + chlorine, ClCl → CC(=O)NCCCCOCCl + hydrogen chloride, Cl                                                           chlorination of a saturated carbon                     -31.0                         -30.8
COCCCCNC(C)=O + water, O → acetic acid, CC(=O)O + COCCCCN                                                                          hydrolysis of the C(=O)-N bond                         7.9                           6.4
COCCCCNC(C)=O + methane, C → ethane, CC + COCCCCNC=O                                                                               exchange of groups with methane                        8.7                           8.5
COCCCCNC(C)=O + methane, C → CCCCOC + N-methylacetamide, CNC(C)=O                                                                  exchange of groups with methane                        6.5                           2.8
COCCCCNC(C)=O + chlorine, ClCl → COCCC(Cl)CNC(C)=O + hydrogen chloride, Cl                                                         chlorination of a saturated carbon                     -32.1                         -31.4
CC(=O)CC(CC=O)CCc1ccccc1 + methane, C → CCC(CC=O)CC(C)=O + toluene, Cc1ccccc1                                                      exchange of groups with methane                        4.3                           -0.2
CC(=O)CC(CC=O)CCc1ccccc1 + water, O → CC(=O)CC(CCc1ccccc1)CC(O)O                                                                   hydration of the carbonyl group                        -8.2                          3.3
CC(=O)CC(CC=O)CCc1ccccc1 + hydroxylamine, NO → CC(CC(CC=O)CCc1ccccc1)=NO + water, O                                                oxime formation                                        -9.6                          -8.4
CC(=O)CC(CC=O)CCc1ccccc1 + methane, C → acetaldehyde, CC=O + CCC(CC=O)CCc1ccccc1                                                   exchange of groups with methane                        11.8                          8.6
CC(=O)CC(CC=O)CCc1ccccc1 + chlorine, ClCl → CC(=O)CC(CC=O)CCc1cccc(Cl)c1 + hydrogen chloride, Cl                                   chlorination of the aromatic ring                      -28.5                         -29.2
CC(=O)CC(CC=O)CCc1ccccc1 + hydrogen cyanide, C#N → CC(=O)CC(CCc1ccccc1)CC(O)C#N                                                    addition of hydrogen cyanide to the carbonyl group     -13.4                         -2.9
CC(=O)CC(CC=O)CCc1ccccc1 + methylamine, CN → CN=C(C)CC(CC=O)CCc1ccccc1 + water, O                                                  imine formation with methylamine                       1.3                           1.3
CC(=O)CC(CC=O)CCc1ccccc1 + water, O → CC(O)(O)CC(CC=O)CCc1ccccc1                                                                   hydration of the carbonyl group                        -6.1                          6.3
NCC(CC(F)(F)F)Oc1ccccc1 + nitric acid, O[N+](=O)[O-] → NCC(CC(F)(F)F)Oc1ccc([N+](=O)[O-])cc1 + water, O                            nitration of the aromatic ring with nitric acid        -30.9                         -29.2
NCC(CC(F)(F)F)Oc1ccccc1 + chlorine, ClCl → NC(Cl)C(CC(F)(F)F)Oc1ccccc1 + hydrogen chloride, Cl                                     chlorination of a saturated carbon                     -33.1                         -32.3
NCC(CC(F)(F)F)Oc1ccccc1 + chlorine, ClCl → NCC(CC(F)(F)F)Oc1cccc(Cl)c1 + hydrogen chloride, Cl                                     chlorination of the aromatic ring                      -29.8                         -28.9
NCC(CC(F)(F)F)Oc1ccccc1 + methane, C → CC(CN)Oc1ccccc1 + CC(F)(F)F                                                                 exchange of groups with methane                        -0.1                          -2.2
NCC(CC(F)(F)F)Oc1ccccc1 + chlorine, ClCl → NCC(CC(F)(F)F)Oc1ccc(Cl)cc1 + hydrogen chloride, Cl                                     chlorination of the aromatic ring                      -28.8                         -28.2
NCC(CC(F)(F)F)Oc1ccccc1 + nitric acid, O[N+](=O)[O-] → NCC(CC(F)(F)F)Oc1ccccc1[N+](=O)[O-] + water, O                              nitration of the aromatic ring with nitric acid        -26.5                         -24.7
NCC(CC(F)(F)F)Oc1ccccc1 + methane, C → CC(CC(F)(F)F)Oc1ccccc1 + methylamine, CN                                                    exchange of groups with methane                        5.0                           3.0
NCC(CC(F)(F)F)Oc1ccccc1 + chlorine, ClCl → NCC(Oc1ccccc1)C(Cl)C(F)(F)F + hydrogen chloride, Cl                                     chlorination of a saturated carbon                     -23.0                         -22.1
CC(=O)Oc1ccc(CC#N)s1 + nitric acid, O[N+](=O)[O-] → CC(=O)Oc1sc(CC#N)cc1[N+](=O)[O-] + water, O                                    nitration of the aromatic ring with nitric acid        -26.8                         -24.9
CC(=O)Oc1ccc(CC#N)s1 + water, O → CC(=O)Oc1ccc(CC(N)=O)s1                                                                          addition of water to the C≡N bond                      -19.8                         -8.4
CC(=O)Oc1ccc(CC#N)s1 + methane, C → ethane, CC + N#CCc1ccc(OC=O)s1                                                                 exchange of groups with methane                        10.4                          10.2
CC(=O)Oc1ccc(CC#N)s1 + nitric acid, O[N+](=O)[O-] → CC(=O)Oc1cc([N+](=O)[O-])c(CC#N)s1 + water, O                                  nitration of the aromatic ring with nitric acid        -26.9                         -25.2
CC(=O)Oc1ccc(CC#N)s1 + chlorine, ClCl → N#CCc1ccc(OC(=O)CCl)s1 + hydrogen chloride, Cl                                             chlorination of a saturated carbon                     -21.8                         -20.7
CC(=O)Oc1ccc(CC#N)s1 + chlorine, ClCl → CC(=O)Oc1sc(CC#N)cc1Cl + hydrogen chloride, Cl                                             chlorination of the aromatic ring                      -26.7                         -26.2
CC(=O)Oc1ccc(CC#N)s1 + chlorine, ClCl → CC(=O)Oc1ccc(C(Cl)C#N)s1 + hydrogen chloride, Cl                                           chlorination of a saturated carbon                     -23.0                         -22.5
CC(=O)Oc1ccc(CC#N)s1 + water, O → acetic acid, CC(=O)O + N#CCc1ccc(O)s1                                                            hydrolysis of the C(=O)-O bond                         -1.3                          -2.8
CSc1nccc(N)n1 + nitric acid, O[N+](=O)[O-] → CSc1nc(N)cc([N+](=O)[O-])n1 + water, O                                                nitration of the aromatic ring with nitric acid        -28.4                         -27.2
CSc1nccc(N)n1 + chlorine, ClCl → CSc1nc(N)cc(Cl)n1 + hydrogen chloride, Cl                                                         chlorination of the aromatic ring                      -31.2                         -30.7
CSc1nccc(N)n1 + chlorine, ClCl → Nc1ccnc(SCCl)n1 + hydrogen chloride, Cl                                                           chlorination of a saturated carbon                     -26.2                         -25.5
CSc1nccc(N)n1 + chlorine, ClCl → CSc1ncc(Cl)c(N)n1 + hydrogen chloride, Cl                                                         chlorination of the aromatic ring                      -28.8                         -28.5
CSc1nccc(N)n1 + hydrogen peroxide, OO → CS(=O)c1nccc(N)n1 + water, O                                                               oxidation of the sulfur atom with hydrogen peroxide    -44.1                         -42.9
CSc1nccc(N)n1 + nitric acid, O[N+](=O)[O-] → CSc1ncc([N+](=O)[O-])c(N)n1 + water, O                                                nitration of the aromatic ring with nitric acid        -30.9                         -29.4
CC(C)c1cccc(NCc2ccccc2)c1 + chlorine, ClCl → CC(C)c1cc(Cl)cc(NCc2ccccc2)c1 + hydrogen chloride, Cl                                 chlorination of the aromatic ring                      -30.2                         -29.5
CC(C)c1cccc(NCc2ccccc2)c1 + chlorine, ClCl → CC(C)c1cccc(NC(Cl)c2ccccc2)c1 + hydrogen chloride, Cl                                 chlorination of a saturated carbon                     -32.1                         -31.8
CC(C)c1cccc(NCc2ccccc2)c1 + nitric acid, O[N+](=O)[O-] → CC(C)c1cccc(NCc2cccc([N+](=O)[O-])c2)c1 + water, O                        nitration of the aromatic ring with nitric acid        -30.3                         -28.5
CC(C)c1cccc(NCc2ccccc2)c1 + nitric acid, O[N+](=O)[O-] → CC(C)c1cccc(NCc2ccccc2[N+](=O)[O-])c1 + water, O                          nitration of the aromatic ring with nitric acid        -28.3                         -26.2
CC(C)c1cccc(NCc2ccccc2)c1 + methane, C → propane, CCC + Cc1cccc(NCc2ccccc2)c1                                                      exchange of groups with methane                        4.4                           1.6
CC(C)c1cccc(NCc2ccccc2)c1 + chlorine, ClCl → CC(CCl)c1cccc(NCc2ccccc2)c1 + hydrogen chloride, Cl                                   chlorination of a saturated carbon                     -28.3                         -27.7
CC(C)c1cccc(NCc2ccccc2)c1 + chlorine, ClCl → CC(C)c1cc(NCc2ccccc2)ccc1Cl + hydrogen chloride, Cl                                   chlorination of the aromatic ring                      -29.3                         -28.4
CC(C)c1cccc(NCc2ccccc2)c1 + methane, C → ethane, CC + CCc1cccc(NCc2ccccc2)c1                                                       exchange of groups with methane                        4.2                           2.8
CN(C)c1cccc(C(C)(C)C)c1 + nitric acid, O[N+](=O)[O-] → CN(C)c1cc([N+](=O)[O-])cc(C(C)(C)C)c1 + water, O                            nitration of the aromatic ring with nitric acid        -32.6                         -31.2
CN(C)c1cccc(C(C)(C)C)c1 + methane, C → isobutane, CC(C)C + Cc1cccc(N(C)C)c1                                                        exchange of groups with methane                        3.0                           -0.1
CN(C)c1cccc(C(C)(C)C)c1 + nitric acid, O[N+](=O)[O-] → CN(C)c1ccc([N+](=O)[O-])c(C(C)(C)C)c1 + water, O                            nitration of the aromatic ring with nitric acid        -25.4                         -24.0
CN(C)c1cccc(C(C)(C)C)c1 + chlorine, ClCl → CN(C)c1cccc(C(C)(C)CCl)c1 + hydrogen chloride, Cl                                       chlorination of a saturated carbon                     -28.9                         -28.2
CN(C)c1cccc(C(C)(C)C)c1 + chlorine, ClCl → CN(C)c1cccc(C(C)(C)C)c1Cl + hydrogen chloride, Cl                                       chlorination of the aromatic ring                      -23.2                         -21.7
CN(C)c1cccc(C(C)(C)C)c1 + chlorine, ClCl → CN(CCl)c1cccc(C(C)(C)C)c1 + hydrogen chloride, Cl                                       chlorination of a saturated carbon                     -33.7                         -33.0
CN(C)c1cccc(C(C)(C)C)c1 + chlorine, ClCl → CN(C)c1ccc(Cl)c(C(C)(C)C)c1 + hydrogen chloride, Cl                                     chlorination of the aromatic ring                      -26.0                         -25.1
CP(C)(=O)CCCCC(N)=O + chlorine, ClCl → CP(C)(=O)CCCC(Cl)C(N)=O + hydrogen chloride, Cl                                             chlorination of a saturated carbon                     -30.2                         -29.6
CP(C)(=O)CCCCC(N)=O + methane, C → acetamide, CC(N)=O + CCCCP(C)(C)=O                                                              exchange of groups with methane                        6.1                           0.7
CP(C)(=O)CCCCC(N)=O + water, O → CP(C)(=O)CCCCC(=O)O + ammonia, N                                                                  hydrolysis of the C(=O)-N bond                         3.5                           2.8
CP(C)(=O)CCCCC(N)=O + chlorine, ClCl → CP(C)(=O)C(Cl)CCCC(N)=O + hydrogen chloride, Cl                                             chlorination of a saturated carbon                     -29.1                         -28.8
CP(C)(=O)CCCCC(N)=O + methane, C → CCCCC(N)=O + trimethylphosphine oxide, CP(C)(C)=O                                               exchange of groups with methane                        4.8                           1.1
CC(Cc1cncnn1)S(=O)(=O)Nc1ccc2nonc2c1 + chlorine, ClCl → O=S(=O)(Nc1ccc2nonc2c1)C(CCl)Cc1cncnn1 + hydrogen chloride, Cl             chlorination of a saturated carbon                     -25.9                         -25.0
CC(Cc1cncnn1)S(=O)(=O)Nc1ccc2nonc2c1 + chlorine, ClCl → CC(Cc1nncnc1Cl)S(=O)(=O)Nc1ccc2nonc2c1 + hydrogen chloride, Cl             chlorination of the aromatic ring                      -28.8                         -28.0
CC(Cc1cncnn1)S(=O)(=O)Nc1ccc2nonc2c1 + chlorine, ClCl → CC(Cc1cnc(Cl)nn1)S(=O)(=O)Nc1ccc2nonc2c1 + hydrogen chloride, Cl           chlorination of the aromatic ring                      -25.5                         -25.0
CC(Cc1cncnn1)S(=O)(=O)Nc1ccc2nonc2c1 + methane, C → CCS(=O)(=O)Nc1ccc2nonc2c1 + CCc1cncnn1                                         exchange of groups with methane                        6.2                           1.9
CC(Cc1cncnn1)S(=O)(=O)Nc1ccc2nonc2c1 + nitric acid, O[N+](=O)[O-] → CC(Cc1cncnn1)S(=O)(=O)Nc1cc([N+](=O)[O-])c2nonc2c1 + water, O  nitration of the aromatic ring with nitric acid        -21.0                         -19.4
CC(Cc1cncnn1)S(=O)(=O)Nc1ccc2nonc2c1 + nitric acid, O[N+](=O)[O-] → CC(Cc1cncnn1)S(=O)(=O)Nc1ccc2nonc2c1[N+](=O)[O-] + water, O    nitration of the aromatic ring with nitric acid        -22.8                         -20.6
CC(Cc1cncnn1)S(=O)(=O)Nc1ccc2nonc2c1 + chlorine, ClCl → CC(C(Cl)c1cncnn1)S(=O)(=O)Nc1ccc2nonc2c1 + hydrogen chloride, Cl           chlorination of a saturated carbon                     -23.1                         -22.4
CC(Cc1cncnn1)S(=O)(=O)Nc1ccc2nonc2c1 + methane, C → CC(C)S(=O)(=O)Nc1ccc2nonc2c1 + Cc1cncnn1                                       exchange of groups with methane                        3.9                           -0.5
O=COCCCCO + methane, C → CCCOC=O + ethanol, CCO                                                                                    exchange of groups with methane                        2.1                           -0.2
O=COCCCCO + methane, C → 1-butanol, CCCCO + methyl formate, COC=O                                                                  exchange of groups with methane                        5.0                           2.6
O=COCCCCO → C=CCCOC=O + water, O                                                                                                   loss of water                                          8.3                           -3.0
O=COCCCCO + chlorine, ClCl → O=COCCC(Cl)CO + hydrogen chloride, Cl                                                                 chlorination of a saturated carbon                     -32.3                         -31.5
O=COCCCCO → O=CCCCOC=O + hydrogen, [H][H]                                                                                          loss of hydrogen from the alcohol                      15.7                          7.2
O=COCCCCO + hydrogen peroxide, OO → O=C(O)OCCCCO + water, O                                                                        oxidation of the C(=O)-H group with hydrogen peroxide  -81.6                         -80.5
O=COCCCCO + water, O → formic acid, O=CO + OCCCCO                                                                                  hydrolysis of the C(=O)-O bond                         2.7                           2.1
O=COCCCCO + chlorine, ClCl → O=COCCCC(O)Cl + hydrogen chloride, Cl                                                                 chlorination of a saturated carbon                     -35.2                         -34.6